Geometry and vibrations of C#C/C=C\CO[C@H](C=C)OC, C9H12O2 (calculated, gas phase, Å, at the energy minimum)

Vibrational wavenumbers, cm⁻¹: 17, 20, 76, 98, 133, 143, 184, 199, 227, 249, 332, 333, 368, 455, 523, 569, 599, 623, 651, 665, 741, 762, 922, 952, 966, 973, 982, 998, 1020, 1038, 1101, 1114, 1127, 1173, 1190, 1238, 1239, 1277, 1316, 1376, 1388, 1395, 1442, 1451, 1482, 1498, 1516, 1527, 1678, 1697, 2157, 3008, 3014, 3017, 3088, 3091, 3150, 3156, 3173, 3174, 3191, 3255, 3463
Zero-point energy: 496 kJ/mol
Entropy at 298.15 K (vibrations below 60 cm^-1 counted as 60): 463.6 J/(mol K)
Rotational constants (GHz): 1.714, 0.602, 0.535

23
C#C/C=C\CO[C@H](C=C)OC C9H12O2
H -3.937 0.974 1.118
H -0.705 0.294 -0.587
H -0.269 -2.146 -0.138
C -1.842 1.007 1.075
C 3.048 1.183 -0.546
H 1.941 -1.026 1.462
H 3.653 2.077 -0.582
O 1.437 -1.020 -0.520
H -3.627 -0.614 -2.838
H -1.786 1.397 2.083
C 0.776 -2.270 -0.423
C -3.047 0.763 0.542
O 0.241 -0.050 1.231
H 0.837 -2.731 -1.403
C -3.250 0.234 -0.767
H 1.270 -2.911 0.312
C -0.547 0.776 0.378
C 1.515 -0.359 0.704
H 3.010 0.554 -1.422
H 2.405 1.495 1.433
C 2.367 0.866 0.552
H -0.035 1.727 0.203
C -3.455 -0.219 -1.868